A distorted molecule: calculated positions (Å) and forces (kcal/mol/Å, ±0.2); atoms in the order of the SMILES, hydrogens last

C=C[C@H]1C=CCC[C@@H]1N

Energy above the relaxed shape: 16.0 kcal/mol

Positions:
C1 3.111 -0.424 0.134
C2 1.975 0.293 0.018
C3 0.661 -0.139 0.437
C4 -0.042 0.860 1.358
C5 -1.265 1.200 1.317
C6 -2.282 0.733 0.254
C7 -1.716 -0.492 -0.357
C8 -0.262 -0.314 -0.753
N9 0.193 -1.457 -1.557
H10 3.038 -1.410 0.663
H11 4.063 -0.011 0.023
H12 2.005 1.295 -0.362
H13 0.668 -1.083 0.940
H14 0.514 1.199 2.170
H15 -1.639 1.941 2.005
H16 -3.261 0.526 0.711
H17 -2.419 1.525 -0.542
H18 -1.796 -1.344 0.278
H19 -2.338 -0.734 -1.290
H20 -0.214 0.613 -1.399
H21 -0.340 -1.578 -2.418
H22 1.207 -1.369 -1.774

Forces:
C1 -50.1 -24.4 36.6
C2 47.0 -1.1 2.5
C3 -58.9 9.5 2.9
C4 82.8 -46.7 -12.3
C5 -116.0 34.9 -28.5
C6 12.3 29.2 13.4
C7 -15.4 -17.3 -58.2
C8 -0.7 7.4 -49.5
N9 18.4 -4.9 3.3
H10 4.6 20.3 -17.8
H11 28.6 11.3 -15.1
H12 4.3 10.2 -7.0
H13 8.3 -17.8 8.9
H14 27.2 15.9 26.7
H15 -0.5 0.4 8.2
H16 7.4 5.4 -2.7
H17 1.8 -14.8 21.6
H18 -1.9 -15.2 15.1
H19 22.2 2.4 24.5
H20 0.1 -9.2 17.8
H21 6.9 5.7 7.7
H22 -28.3 -1.3 1.7